Enthalpies of isomers (calculated, isolated molecules, 298.15 K)

C11H23BN2O5 (±1.2 kJ/mol)

| isomer | enthalpy above the lowest of these (kJ/mol) |
| --- | --- |
| COC(=O)C[C@@H](C)C[C@@H]1COC[C@@H](B(O)O)[C@H]1NN | 10 |
| COC(=O)C[C@@H](C)C[C@@H]1COC[C@@H](B(O)O)[C@@H]1NN | 0 |

C10H19N3O (±1 kJ/mol)

| isomer | enthalpy above the lowest of these (kJ/mol) |
| --- | --- |
| CC(C)[C@@H]1[C@H](O)C[C@@H](N(C)C)N1C#N | 14 |
| CC(C)[C@@H]1[C@@H](O)C[C@@H](N(C)C)N1C#N | 19 |
| CC(C)[C@@H]1[C@@H](O)C[C@H](N(C)C)N1C#N | 13 |
| CC(C)[C@@H]1[C@H](O)C[C@H](N(C)C)N1C#N | 0 |

C7H11NO5 (±2 kJ/mol)

| isomer | enthalpy above the lowest of these (kJ/mol) |
| --- | --- |
| CC(=O)NCC(=O)OC(=O)CCO | 79 |
| COC(=O)[C@@H](N)C(=O)OCC(C)=O | 144 |
| CC(=O)OCN(C)C(=O)CC(=O)O | 48 |
| COC(=O)CNC(=O)CCC(=O)O | 28 |
| CC(=O)N[C@@H](CC(=O)O)OC(C)=O | 0 |

C5H9N3O3 (±0.9 kJ/mol)

| isomer | enthalpy above the lowest of these (kJ/mol) |
| --- | --- |
| CN(C)CC(=O)/N=C\[N+](=O)[O-] | 0 |
| CN(C)CC(=O)/N=C/[N+](=O)[O-] | 7 |